## Conformers (computed, isolated molecules, atoms numbered as in the SMILES, hydrogens last, machine-learned potential, ±0.1 kcal/mol)

### CO[C@H]1CN(C(C)=O)CCO1

conformer: shape | relative energy (kcal/mol)
1: C1-O2-C3-C4 178°; C4-N5-C6-C7 -20° | 0.00
2: C1-O2-C3-C4 175°; C4-N5-C6-C7 -5° | 1.60
3: C1-O2-C3-C4 175°; C4-N5-C6-C7 -178° | 1.63
4: C1-O2-C3-C4 174°; C4-N5-C6-C7 176° | 2.16
5: C1-O2-C3-C4 172°; C4-N5-C6-C7 -180° | 3.50

### N[C@H]1[C@H](CO)C[C@H]1C(F)F

1: H11-N1-C2-C3 -62°; C2-C3-C4-O5 66°; C3-C4-O5-H17 -34°; C6-C7-C8-F9 54° | 0.00
2: H11-N1-C2-C3 -175°; C2-C3-C4-O5 64°; C3-C4-O5-H17 -180°; C6-C7-C8-F9 178° | 1.09
3: H11-N1-C2-C3 -176°; C2-C3-C4-O5 -52°; C3-C4-O5-H17 -178°; C6-C7-C8-F9 -74° | 1.69
4: H11-N1-C2-C3 67°; C2-C3-C4-O5 68°; C3-C4-O5-H17 70°; C6-C7-C8-F9 -74° | 1.76
5: H11-N1-C2-C3 164°; C2-C3-C4-O5 64°; C3-C4-O5-H17 179°; C6-C7-C8-F9 -82° | 2.20

### N[C@H]1[C@@H](CO)C[C@H]1C(F)F

1: H11-N1-C2-C3 -164°; C2-C3-C4-O5 63°; C3-C4-O5-H17 -50°; C6-C7-C8-F9 -75°; hydrogen bond O5-H···N1 2.01 Å | 0.00
2: H11-N1-C2-C3 168°; C2-C3-C4-O5 -70°; C3-C4-O5-H17 58°; C6-C7-C8-F9 171°; hydrogen bond O5-H···N1 2.13 Å | 0.33
3: H11-N1-C2-C3 179°; C2-C3-C4-O5 -60°; C3-C4-O5-H17 63°; C6-C7-C8-F9 47°; hydrogen bond O5-H···N1 2.18 Å | 0.74
4: H11-N1-C2-C3 -175°; C2-C3-C4-O5 -59°; C3-C4-O5-H17 -65°; C6-C7-C8-F9 -74° | 0.94
5: H11-N1-C2-C3 -144°; C2-C3-C4-O5 -67°; C3-C4-O5-H17 68°; C6-C7-C8-F9 -69°; hydrogen bond O5-H···N1 2.12 Å | 1.25

### C[C@H](Oc1ccc(C(F)(F)F)c(NN)c1)[Si](C)(C)C

1: C1-C2-O3-C4 78°; C2-O3-C4-C5 -178°; C6-C7-C8-F9 124°; C7-C12-N13-N14 162°; C12-N13-N14-H27 80° | 0.00
2: C1-C2-O3-C4 78°; C2-O3-C4-C5 2°; C6-C7-C8-F9 5°; C7-C12-N13-N14 165°; C12-N13-N14-H27 -96° | 0.19
3: C1-C2-O3-C4 146°; C2-O3-C4-C5 -177°; C6-C7-C8-F9 -116°; C7-C12-N13-N14 163°; C12-N13-N14-H27 81° | 0.97
4: C1-C2-O3-C4 148°; C2-O3-C4-C5 -3°; C6-C7-C8-F9 115°; C7-C12-N13-N14 -167°; C12-N13-N14-H27 -145° | 1.22
5: C1-C2-O3-C4 145°; C2-O3-C4-C5 4°; C6-C7-C8-F9 -117°; C7-C12-N13-N14 166°; C12-N13-N14-H27 -96° | 1.30

### COC/C=C/C=C/C=C/CO

1: C1-O2-C3-C4 -179°; O2-C3-C4-C5 -126°; C4-C5-C6-C7 -180°; C6-C7-C8-C9 -180°; C8-C9-C10-O11 120° | 0.00
2: C1-O2-C3-C4 -179°; O2-C3-C4-C5 1°; C4-C5-C6-C7 -180°; C6-C7-C8-C9 -179°; C8-C9-C10-O11 8° | 0.26
3: C1-O2-C3-C4 -178°; O2-C3-C4-C5 -125°; C4-C5-C6-C7 -180°; C6-C7-C8-C9 179°; C8-C9-C10-O11 -8° | 0.50
4: C1-O2-C3-C4 -70°; O2-C3-C4-C5 122°; C4-C5-C6-C7 180°; C6-C7-C8-C9 -180°; C8-C9-C10-O11 0° | 0.51
5: C1-O2-C3-C4 -81°; O2-C3-C4-C5 -11°; C4-C5-C6-C7 -179°; C6-C7-C8-C9 -179°; C8-C9-C10-O11 7° | 0.81

### COC/C=C/C=C\C=C/CO

1: C1-O2-C3-C4 -180°; O2-C3-C4-C5 0°; C4-C5-C6-C7 180°; C6-C7-C8-C9 180°; C8-C9-C10-O11 118° | 0.00
2: C1-O2-C3-C4 177°; O2-C3-C4-C5 126°; C4-C5-C6-C7 -179°; C6-C7-C8-C9 -179°; C8-C9-C10-O11 -119° | 0.52
3: C1-O2-C3-C4 82°; O2-C3-C4-C5 10°; C4-C5-C6-C7 -180°; C6-C7-C8-C9 179°; C8-C9-C10-O11 -119° | 0.66
4: C1-O2-C3-C4 69°; O2-C3-C4-C5 -123°; C4-C5-C6-C7 179°; C6-C7-C8-C9 178°; C8-C9-C10-O11 138° | 1.24
5: C1-O2-C3-C4 -178°; O2-C3-C4-C5 -125°; C4-C5-C6-C7 180°; C6-C7-C8-C9 -178°; C8-C9-C10-O11 -141° | 1.59